## Bond lengths and angles (calculated, isolated molecules, atoms numbered as in the SMILES, hydrogens last)

### N#C[C@H]1C[C@H](Br)C(=O)O1

{"bond": "N1#C2", "length_angstrom": 1.155}
{"bond": "C2-C3", "length_angstrom": 1.463}
{"bond": "C3-C4", "length_angstrom": 1.533}
{"bond": "C4-C5", "length_angstrom": 1.511}
{"bond": "C5-Br6", "length_angstrom": 1.946}
{"bond": "C5-C7", "length_angstrom": 1.520}
{"bond": "C7=O8", "length_angstrom": 1.188}
{"bond": "C7-O9", "length_angstrom": 1.366}
{"bond": "O9-C3", "length_angstrom": 1.432}

{"angle": "N1-C2-C3", "value_degrees": 177.5}
{"angle": "C2-C3-C4", "value_degrees": 113.1}
{"angle": "C2-C3-O9", "value_degrees": 109.1}
{"angle": "C4-C3-O9", "value_degrees": 105.4}
{"angle": "C3-C4-C5", "value_degrees": 101.1}
{"angle": "C4-C5-Br6", "value_degrees": 111.4}
{"angle": "C4-C5-C7", "value_degrees": 103.2}
{"angle": "Br6-C5-C7", "value_degrees": 107.0}
{"angle": "C5-C7-O8", "value_degrees": 128.5}
{"angle": "C5-C7-O9", "value_degrees": 108.6}
{"angle": "O8-C7-O9", "value_degrees": 122.9}
{"angle": "C7-O9-C3", "value_degrees": 110.3}

### N#C[C@H]1C[C@@H](Br)C(=O)O1

{"bond": "N1#C2", "length_angstrom": 1.155}
{"bond": "C2-C3", "length_angstrom": 1.472}
{"bond": "C3-C4", "length_angstrom": 1.536}
{"bond": "C4-C5", "length_angstrom": 1.513}
{"bond": "C5-Br6", "length_angstrom": 1.942}
{"bond": "C5-C7", "length_angstrom": 1.519}
{"bond": "C7=O8", "length_angstrom": 1.188}
{"bond": "C7-O9", "length_angstrom": 1.368}
{"bond": "O9-C3", "length_angstrom": 1.428}

{"angle": "N1-C2-C3", "value_degrees": 177.1}
{"angle": "C2-C3-C4", "value_degrees": 113.4}
{"angle": "C2-C3-O9", "value_degrees": 110.3}
{"angle": "C4-C3-O9", "value_degrees": 105.7}
{"angle": "C3-C4-C5", "value_degrees": 102.4}
{"angle": "C4-C5-Br6", "value_degrees": 112.4}
{"angle": "C4-C5-C7", "value_degrees": 103.6}
{"angle": "Br6-C5-C7", "value_degrees": 107.4}
{"angle": "C5-C7-O8", "value_degrees": 128.6}
{"angle": "C5-C7-O9", "value_degrees": 108.9}
{"angle": "O8-C7-O9", "value_degrees": 122.5}
{"angle": "C7-O9-C3", "value_degrees": 111.2}

### C=C[C@]12CCC[C@H](N)CC[C@H]1CC[C@@H](C=O)C2

{"bond": "C1=C2", "length_angstrom": 1.333}
{"bond": "C2-C3", "length_angstrom": 1.512}
{"bond": "C3-C4", "length_angstrom": 1.542}
{"bond": "C4-C5", "length_angstrom": 1.533}
{"bond": "C5-C6", "length_angstrom": 1.524}
{"bond": "C6-C7", "length_angstrom": 1.529}
{"bond": "C7-N8", "length_angstrom": 1.465}
{"bond": "C7-C9", "length_angstrom": 1.540}
{"bond": "C9-C10", "length_angstrom": 1.542}
{"bond": "C10-C11", "length_angstrom": 1.542}
{"bond": "C11-C12", "length_angstrom": 1.537}
{"bond": "C12-C13", "length_angstrom": 1.523}
{"bond": "C13-C14", "length_angstrom": 1.531}
{"bond": "C14-C15", "length_angstrom": 1.503}
{"bond": "C15=O16", "length_angstrom": 1.207}
{"bond": "C14-C17", "length_angstrom": 1.518}
{"bond": "C11-C3", "length_angstrom": 1.547}
{"bond": "C17-C3", "length_angstrom": 1.538}

{"angle": "C1-C2-C3", "value_degrees": 128.8}
{"angle": "C2-C3-C4", "value_degrees": 106.4}
{"angle": "C2-C3-C11", "value_degrees": 112.5}
{"angle": "C2-C3-C17", "value_degrees": 108.4}
{"angle": "C4-C3-C11", "value_degrees": 112.0}
{"angle": "C4-C3-C17", "value_degrees": 106.8}
{"angle": "C11-C3-C17", "value_degrees": 110.4}
{"angle": "C3-C4-C5", "value_degrees": 114.5}
{"angle": "C4-C5-C6", "value_degrees": 113.6}
{"angle": "C5-C6-C7", "value_degrees": 116.1}
{"angle": "C6-C7-N8", "value_degrees": 106.1}
{"angle": "C6-C7-C9", "value_degrees": 115.0}
{"angle": "N8-C7-C9", "value_degrees": 113.4}
{"angle": "C7-C9-C10", "value_degrees": 117.8}

### O=C(N[C@H]1SC[C@@H]2CCC[C@H]21)C1CCCNCCC1

{"bond": "O1=C2", "length_angstrom": 1.222}
{"bond": "C2-N3", "length_angstrom": 1.361}
{"bond": "N3-C4", "length_angstrom": 1.448}
{"bond": "C4-S5", "length_angstrom": 1.834}
{"bond": "S5-C6", "length_angstrom": 1.838}
{"bond": "C6-C7", "length_angstrom": 1.513}
{"bond": "C7-C8", "length_angstrom": 1.522}
{"bond": "C8-C9", "length_angstrom": 1.553}
{"bond": "C9-C10", "length_angstrom": 1.556}
{"bond": "C10-C11", "length_angstrom": 1.522}
{"bond": "C2-C12", "length_angstrom": 1.517}
{"bond": "C12-C13", "length_angstrom": 1.544}
{"bond": "C13-C14", "length_angstrom": 1.528}
{"bond": "C14-C15", "length_angstrom": 1.526}
{"bond": "C15-N16", "length_angstrom": 1.466}
{"bond": "N16-C17", "length_angstrom": 1.461}
{"bond": "C17-C18", "length_angstrom": 1.520}
{"bond": "C18-C19", "length_angstrom": 1.523}
{"bond": "C11-C4", "length_angstrom": 1.522}
{"bond": "C19-C12", "length_angstrom": 1.536}
{"bond": "C11-C7", "length_angstrom": 1.520}

{"angle": "O1-C2-N3", "value_degrees": 121.6}
{"angle": "O1-C2-C12", "value_degrees": 122.9}
{"angle": "N3-C2-C12", "value_degrees": 115.5}
{"angle": "C2-N3-C4", "value_degrees": 120.8}
{"angle": "N3-C4-S5", "value_degrees": 109.9}
{"angle": "N3-C4-C11", "value_degrees": 114.1}
{"angle": "S5-C4-C11", "value_degrees": 103.7}
{"angle": "C4-S5-C6", "value_degrees": 95.2}
{"angle": "S5-C6-C7", "value_degrees": 104.2}
{"angle": "C6-C7-C8", "value_degrees": 122.1}
{"angle": "C6-C7-C11", "value_degrees": 105.8}
{"angle": "C8-C7-C11", "value_degrees": 102.2}
{"angle": "C7-C8-C9", "value_degrees": 103.1}
{"angle": "C8-C9-C10", "value_degrees": 106.6}

### O=C(N[C@H]1SC[C@@H]2CCC[C@@H]21)C1CCCNCCC1

{"bond": "O1=C2", "length_angstrom": 1.223}
{"bond": "C2-N3", "length_angstrom": 1.358}
{"bond": "N3-C4", "length_angstrom": 1.452}
{"bond": "C4-S5", "length_angstrom": 1.820}
{"bond": "S5-C6", "length_angstrom": 1.822}
{"bond": "C6-C7", "length_angstrom": 1.531}
{"bond": "C7-C8", "length_angstrom": 1.529}
{"bond": "C8-C9", "length_angstrom": 1.548}
{"bond": "C9-C10", "length_angstrom": 1.545}
{"bond": "C10-C11", "length_angstrom": 1.533}
{"bond": "C2-C12", "length_angstrom": 1.519}
{"bond": "C12-C13", "length_angstrom": 1.533}
{"bond": "C13-C14", "length_angstrom": 1.534}
{"bond": "C14-C15", "length_angstrom": 1.526}
{"bond": "C15-N16", "length_angstrom": 1.458}
{"bond": "N16-C17", "length_angstrom": 1.466}
{"bond": "C17-C18", "length_angstrom": 1.528}
{"bond": "C18-C19", "length_angstrom": 1.523}
{"bond": "C11-C4", "length_angstrom": 1.523}
{"bond": "C19-C12", "length_angstrom": 1.539}
{"bond": "C11-C7", "length_angstrom": 1.529}

{"angle": "O1-C2-N3", "value_degrees": 121.4}
{"angle": "O1-C2-C12", "value_degrees": 123.1}
{"angle": "N3-C2-C12", "value_degrees": 115.5}
{"angle": "C2-N3-C4", "value_degrees": 120.8}
{"angle": "N3-C4-S5", "value_degrees": 109.3}
{"angle": "N3-C4-C11", "value_degrees": 112.8}
{"angle": "S5-C4-C11", "value_degrees": 106.2}
{"angle": "C4-S5-C6", "value_degrees": 94.7}
{"angle": "S5-C6-C7", "value_degrees": 107.4}
{"angle": "C6-C7-C8", "value_degrees": 112.4}
{"angle": "C6-C7-C11", "value_degrees": 106.1}
{"angle": "C8-C7-C11", "value_degrees": 103.7}
{"angle": "C7-C8-C9", "value_degrees": 105.0}
{"angle": "C8-C9-C10", "value_degrees": 106.2}